**Acidities, calculated (gas phase, 298.15 K, ±0.5 kcal/mol)**

C[N+](C)([O-])CCCC#N:

ion formed: atom; deprotonation enthalpy (kcal/mol)
C[N+](C)([O-])CC[CH-]C#N: C; 364.4

CC(=O)NCCOO:

CC(=O)[N-]CCOO: N; 348.6
CC(=O)NCCO[O-]: O; 353.1
[CH2-]C(=O)NCCOO: C; 368.3